Calculated conformers (gas phase, atoms numbered as in the SMILES, hydrogens last, machine-learned potential, ±0.4 kJ/mol)

C=CCOC(=O)O

{"conformer": "1", "shape": "C1-C2-C3-O4 117°; C2-C3-O4-C5 79°; C3-O4-C5-O6 1°; O4-C5-O7-H13 -180°", "energy_above_the_lowest_kj_per_mol": 0.0}
{"conformer": "2", "shape": "C1-C2-C3-O4 118°; C2-C3-O4-C5 -84°; C3-O4-C5-O6 -5°; O4-C5-O7-H13 179°", "energy_above_the_lowest_kj_per_mol": 0.5}
{"conformer": "3", "shape": "C1-C2-C3-O4 0°; C2-C3-O4-C5 -180°; C3-O4-C5-O6 0°; O4-C5-O7-H13 -180°", "energy_above_the_lowest_kj_per_mol": 0.6}
{"conformer": "4", "shape": "C1-C2-C3-O4 124°; C2-C3-O4-C5 178°; C3-O4-C5-O6 0°; O4-C5-O7-H13 -180°", "energy_above_the_lowest_kj_per_mol": 0.9}
{"conformer": "5", "shape": "C1-C2-C3-O4 124°; C2-C3-O4-C5 177°; C3-O4-C5-O6 0°; O4-C5-O7-H13 -1°", "energy_above_the_lowest_kj_per_mol": 6.3}

13
C=CCOC(=O)O conformer 1, 0.0 kJ/mol
C -2.0397 -1.2017 0.5243
C -1.1202 -0.2444 0.4249
C 0.3282 -0.4962 0.6759
O 1.1196 -0.2698 -0.5121
C 1.3718 1.0059 -0.7696
O 1.0191 1.9538 -0.1176
O 2.0986 1.0760 -1.8906
H -3.0876 -0.9963 0.3630
H -1.7650 -2.2173 0.7778
H -1.3980 0.7708 0.1730
H 0.5047 -1.5388 0.9227
H 0.7103 0.1448 1.4680
H 2.2582 2.0134 -2.0398

13
C=CCOC(=O)O conformer 2, 0.5 kJ/mol
C 0.4989 -0.4575 -2.0039
C 0.8933 0.3528 -1.0247
C -0.0658 1.0952 -0.1562
O 0.0769 0.6870 1.2217
C -0.5996 -0.4086 1.5460
O -1.3642 -1.0180 0.8472
O -0.2962 -0.7269 2.8104
H 1.2123 -0.9780 -2.6259
H -0.5521 -0.6219 -2.1991
H 1.9463 0.4974 -0.8166
H -1.0919 0.9330 -0.4760
H 0.1541 2.1591 -0.1359
H -0.8121 -1.5137 3.0130

13
C=CCOC(=O)O conformer 3, 0.6 kJ/mol
C 0.7801 -1.7689 1.1880
C 1.2686 -1.1446 0.1202
C 0.6388 0.0191 -0.5651
O -0.5741 0.3634 0.1140
C -1.2188 1.3919 -0.4207
O -0.8815 2.0244 -1.3854
O -2.3246 1.6166 0.2988
H -0.1471 -1.4582 1.6450
H 1.3050 -2.6066 1.6216
H 2.2004 -1.4718 -0.3252
H 1.3042 0.8831 -0.5641
H 0.4102 -0.2131 -1.6057
H -2.7612 2.3647 -0.1214

13
C=CCOC(=O)O conformer 4, 0.9 kJ/mol
C -2.1666 -0.7851 1.1466
C -1.5522 -0.1964 0.1239
C -0.2063 0.4275 0.2429
O 0.6393 -0.1895 -0.7499
C 1.8706 0.3015 -0.7883
O 2.3139 1.1751 -0.0909
O 2.5537 -0.3426 -1.7420
H -1.6923 -0.8579 2.1161
H -3.1566 -1.2038 1.0440
H -2.0290 -0.1351 -0.8461
H -0.2359 1.4988 0.0466
H 0.2235 0.2692 1.2301
H 3.4377 0.0383 -1.7330

FC(F)(F)O[C@@H]1CSCC[C@@H]1OCCC[C@@H]1CCCCS1

{"conformer": "1", "shape": "F1-C2-O5-C6 63°; C2-O5-C6-C7 -130°; C10-C11-O12-C13 96°; C11-O12-C13-C14 82°; O12-C13-C14-C15 57°; O5 on C6 equatorial; O12 on C11 axial; C15 on C16 axial", "energy_above_the_lowest_kj_per_mol": 0.0}
{"conformer": "2", "shape": "F1-C2-O5-C6 -178°; C2-O5-C6-C7 -131°; C10-C11-O12-C13 137°; C11-O12-C13-C14 178°; O12-C13-C14-C15 171°; O5 on C6 equatorial; O12 on C11 axial; C15 on C16 axial", "energy_above_the_lowest_kj_per_mol": 4.2}
{"conformer": "3", "shape": "F1-C2-O5-C6 62°; C2-O5-C6-C7 -124°; C10-C11-O12-C13 170°; C11-O12-C13-C14 -56°; O12-C13-C14-C15 -179°; O5 on C6 equatorial; O12 on C11 axial; C15 on C16 axial", "energy_above_the_lowest_kj_per_mol": 4.3}
{"conformer": "4", "shape": "F1-C2-O5-C6 -163°; C2-O5-C6-C7 -67°; C10-C11-O12-C13 134°; C11-O12-C13-C14 176°; O12-C13-C14-C15 180°; O5 on C6 equatorial; O12 on C11 axial; C15 on C16 axial", "energy_above_the_lowest_kj_per_mol": 5.7}
{"conformer": "5", "shape": "F1-C2-O5-C6 178°; C2-O5-C6-C7 -105°; C10-C11-O12-C13 165°; C11-O12-C13-C14 -163°; O12-C13-C14-C15 64°", "energy_above_the_lowest_kj_per_mol": 24.0}